Calculated bond dissociation enthalpies of CC(=O)OCC(=O)ON=Cc1ccc(C#N)cc1 (gas phase, 298.15 K, from a machine-learned potential, ±0.7 kcal/mol)

bond: radicals formed, bond dissociation enthalpy (kcal/mol)
N-O: CC(=O)OCC([O])=O + [N]=Cc1ccc(C#N)cc1, 53.8
C-O: CC(=O)OC[C]=O + N#Cc1ccc(C=N[O])cc1, 71.5
C-O: CC([O])=O + [CH2]C(=O)ON=Cc1ccc(C#N)cc1, 82.2
C-C: [CH2]OC(C)=O + N#Cc1ccc(C=NO[C]=O)cc1, 88.9
C-H: CC(=O)O[CH]C(=O)ON=Cc1ccc(C#N)cc1 + [H], 95.8
C-C: [CH3] + N#Cc1ccc(C=NOC(=O)CO[C]=O)cc1, 96.5
C-H: [CH2]C(=O)OCC(=O)ON=Cc1ccc(C#N)cc1 + [H], 98.8
C-O: C[C]=O + N#Cc1ccc(C=NOC(=O)C[O])cc1, 101.5
C-H: CC(=O)OCC(=O)ON=[C]c1ccc(C#N)cc1 + [H], 103.5
C-C: [CH]=NOC(=O)COC(C)=O + N#Cc1cc[c]cc1, 112.3
C-H: CC(=O)OCC(=O)ON=Cc1[c]cc(C#N)cc1 + [H], 113.9
C-H: CC(=O)OCC(=O)ON=Cc1c[c]c(C#N)cc1 + [H], 114.8
C-C: CC(=O)OCC(=O)ON=Cc1cc[c]cc1 + [C]#N, 132.7